**Vibrations, computed (gas phase, harmonic)**

**N#Cc1ccc(CO)s1, C6H5NOS**

Vibrational wavenumbers, cm⁻¹: 38, 93, 135, 184, 265, 328, 380, 436, 492, 520, 564, 588, 672, 701, 764, 824, 905, 970, 1058, 1076, 1172, 1193, 1214, 1255, 1340, 1387, 1421, 1504, 1511, 1578, 2275, 3032, 3104, 3217, 3237, 3833
Zero-point energy: 2.682 eV
Entropy at 298.15 K (vibrations below 60 cm^-1 counted as 60): 385.1 J/(mol K)
Rotational constants (GHz): 3.845, 0.841, 0.712

**NC(=O)c1cccc(NCCc2ccccc2)c1, C15H16N2O**

Vibrational wavenumbers, cm⁻¹: 20, 27, 39, 57, 88, 97, 152, 172, 201, 257, 307, 340, 354, 373, 402, 413, 417, 449, 498, 505, 525, 544, 581, 602, 627, 628, 646, 700, 714, 734, 760, 766, 786, 808, 855, 863, 890, 913, 921, 937, 961, 984, 990, 1008, 1010, 1019, 1040, 1050, 1096, 1106, 1117, 1138, 1141, 1173, 1192, 1200, 1203, 1233, 1255, 1286, 1330, 1342, 1351, 1362, 1370, 1379, 1398, 1452, 1487, 1490, 1504, 1526, 1534, 1553, 1624, 1631, 1635, 1653, 1660, 1756, 3042, 3056, 3091, 3104, 3165, 3170, 3182, 3184, 3185, 3195, 3199, 3207, 3208, 3584, 3599, 3732
Zero-point energy: 7.694 eV
Entropy at 298.15 K (vibrations below 60 cm^-1 counted as 60): 531.0 J/(mol K)
Rotational constants (GHz): 0.716, 0.243, 0.196

**C(#C[C@@H]1CCc2nscc2CCS1)c1ccc2ncncc2c1, C18H15N3S2**

Vibrational wavenumbers, cm⁻¹: 6, 18, 26, 51, 70, 87, 112, 154, 170, 184, 202, 216, 247, 254, 304, 337, 352, 367, 376, 411, 422, 443, 480, 486, 504, 511, 542, 553, 580, 591, 618, 655, 664, 672, 684, 712, 730, 759, 790, 793, 798, 836, 844, 863, 868, 885, 897, 912, 943, 951, 963, 976, 989, 997, 1007, 1025, 1054, 1092, 1094, 1143, 1164, 1167, 1174, 1200, 1209, 1233, 1237, 1242, 1267, 1286, 1291, 1308, 1329, 1352, 1358, 1358, 1382, 1383, 1407, 1410, 1444, 1459, 1461, 1472, 1486, 1489, 1503, 1529, 1563, 1606, 1619, 1668, 2286, 3022, 3042, 3057, 3064, 3072, 3076, 3100, 3113, 3126, 3152, 3188, 3194, 3194, 3214, 3233
Zero-point energy: 7.964 eV
Entropy at 298.15 K (vibrations below 60 cm^-1 counted as 60): 595.4 J/(mol K)
Rotational constants (GHz): 0.678, 0.078, 0.076

**C[Si](C)(C)[C@@H]1[C@@H](CO)CC[C@@H]1F, C9H19FOSi**

Vibrational wavenumbers, cm⁻¹: 38, 46, 100, 110, 134, 143, 161, 167, 180, 185, 194, 209, 227, 240, 256, 280, 355, 368, 430, 542, 623, 650, 679, 697, 701, 722, 750, 772, 803, 832, 850, 861, 866, 888, 911, 933, 985, 988, 1008, 1038, 1088, 1103, 1132, 1162, 1190, 1232, 1245, 1262, 1285, 1286, 1293, 1295, 1306, 1336, 1343, 1369, 1373, 1390, 1448, 1458, 1462, 1463, 1470, 1473, 1478, 1480, 1498, 1523, 2999, 3021, 3022, 3026, 3029, 3039, 3042, 3061, 3066, 3093, 3101, 3104, 3106, 3107, 3108, 3115, 3126, 3130, 3861
Zero-point energy: 7.285 eV
Entropy at 298.15 K (vibrations below 60 cm^-1 counted as 60): 516.6 J/(mol K)
Rotational constants (GHz): 1.043, 0.653, 0.508

**C[Si](C)(C)[C@@H]1[C@@H](CO)CC[C@H]1F, C9H19FOSi**

Vibrational wavenumbers, cm⁻¹: 35, 56, 101, 126, 140, 145, 156, 159, 185, 188, 194, 220, 236, 260, 282, 324, 366, 383, 421, 593, 603, 633, 677, 680, 700, 706, 753, 766, 812, 838, 848, 858, 868, 888, 914, 936, 967, 988, 1008, 1053, 1083, 1117, 1124, 1166, 1190, 1234, 1246, 1264, 1289, 1290, 1298, 1303, 1317, 1343, 1348, 1370, 1379, 1397, 1442, 1459, 1460, 1460, 1471, 1472, 1476, 1485, 1508, 1523, 2992, 3016, 3020, 3025, 3027, 3028, 3062, 3069, 3074, 3090, 3106, 3109, 3110, 3111, 3112, 3112, 3113, 3126, 3794
Zero-point energy: 7.295 eV
Entropy at 298.15 K (vibrations below 60 cm^-1 counted as 60): 512.0 J/(mol K)
Rotational constants (GHz): 1.092, 0.589, 0.527

**CCC(=N)CC(C)(C)C, C8H17N**

Vibrational wavenumbers, cm⁻¹: 53, 70, 119, 193, 231, 260, 262, 281, 302, 310, 321, 380, 395, 417, 434, 524, 615, 727, 784, 820, 897, 926, 947, 952, 956, 964, 1014, 1043, 1059, 1086, 1111, 1121, 1190, 1238, 1278, 1298, 1313, 1322, 1357, 1400, 1404, 1411, 1428, 1432, 1472, 1484, 1486, 1492, 1494, 1509, 1510, 1515, 1516, 1524, 1693, 3020, 3022, 3026, 3030, 3033, 3040, 3070, 3086, 3095, 3099, 3100, 3101, 3105, 3112, 3123, 3132, 3451
Zero-point energy: 6.508 eV
Entropy at 298.15 K (vibrations below 60 cm^-1 counted as 60): 425.0 J/(mol K)
Rotational constants (GHz): 2.827, 0.926, 0.855